# Bonds broken and formed (computed, gas phase, 298.15 K, bond dissociation enthalpies in kcal/mol, from a machine-learned potential, ±0.6 kcal/mol)

CC(=O)Nc1ccc2cc(C3CC3)oc2c1 + water, O -> hydroxycyclopropane, OC1CC1 + CC(=O)Nc1ccc2ccoc2c1
Broken: C-C in CC(=O)Nc1ccc2cc(C3CC3)oc2c1 121.8, O-H in water, O 118.6
Formed: C-O in hydroxycyclopropane, OC1CC1 102.7, C-H in CC(=O)Nc1ccc2ccoc2c1 119.6
ΔH = 240.4 - 222.3 = 18.1 kcal/mol